Calculated positions (Å) and forces (kcal/mol/Å, ±0.2), distorted molecules. Atoms in the order of the SMILES, hydrogens last

CC(C)/C=N\C(=O)CO

Energy above the relaxed shape: 124.2 kcal/mol

C1: at (-1.001, 0.913, -1.868); force (-97.1, 86.5, 24.7)
C2: at (-0.450, -0.096, -0.857); force (89.4, 4.9, -157.4)
C3: at (-0.361, -1.526, -1.862); force (92.5, 183.0, 5.3)
C4: at (-1.213, -0.325, 0.260); force (-80.9, -81.8, 115.6)
N5: at (-0.881, -0.171, 1.533); force (1.2, 69.1, -65.5)
C6: at (0.220, 0.747, 1.673); force (97.7, -1.4, 75.7)
O7: at (0.492, 1.964, 1.568); force (-49.6, -58.6, -14.1)
C8: at (1.462, -0.076, 2.433); force (-70.3, -82.6, -84.2)
O9: at (2.610, 0.591, 2.646); force (-41.1, 130.5, -1.0)
H10: at (-2.174, 0.733, -2.069); force (52.5, 6.3, 17.9)
H11: at (-0.720, 1.217, -2.954); force (19.2, -27.1, 50.3)
H12: at (-0.958, 1.897, -1.131); force (-9.8, -38.7, -57.5)
H13: at (0.569, 0.401, -0.680); force (-24.0, -35.5, 7.2)
H14: at (0.289, -1.078, -2.655); force (-29.8, -23.2, 2.8)
H15: at (-1.290, -1.782, -1.946); force (-121.0, -34.3, -33.5)
H16: at (0.168, -2.118, -1.313); force (70.9, -96.0, 67.7)
H17: at (-2.145, -1.066, 0.155); force (42.4, 41.0, -1.0)
H18: at (1.646, -0.923, 1.549); force (-6.5, 37.4, 45.7)
H19: at (0.928, -0.690, 3.239); force (26.3, 26.4, -9.9)
H20: at (2.196, 1.750, 2.483); force (37.8, -105.8, 11.3)

Bond to hydrogen, length, relaxed length, force on H away from its neighbour:
C1–H10 1.204 1.092 -55.1
C1–H11 1.162 1.090 -49.4
C1–H12 1.230 1.088 -65.7
C2–H13 1.147 1.091 -35.6
C3–H14 1.119 1.089 -28.6
C3–H15 0.967 1.091 128.2
C3–H16 0.965 1.090 136.2
C4–H17 1.195 1.091 -58.4
C8–H18 1.238 1.095 -59.2
C8–H19 1.145 1.093 -33.4
O9–H20 1.241 0.967 -112.9

C=CS[C@@H](C=C)C(C)=O

Energy above the relaxed shape: 169.4 kcal/mol

C1: at (1.452, 2.136, 1.981); force (71.7, 72.4, -72.9)
C2: at (1.326, 1.327, 0.917); force (-56.4, -77.6, 253.2)
S3: at (0.641, -0.253, 1.479); force (-11.2, -4.1, -42.1)
C4: at (-0.484, -0.562, -0.021); force (-11.8, -126.0, 37.0)
C5: at (-1.620, 0.294, -0.129); force (1.2, 68.7, 29.1)
C6: at (-2.810, -0.102, 0.393); force (118.5, 684.4, -61.1)
C7: at (0.399, -0.681, -1.138); force (56.2, 108.4, -153.3)
C8: at (1.035, -2.036, -1.465); force (83.6, 39.2, 50.0)
O9: at (0.589, 0.426, -1.961); force (-17.9, -133.8, 99.6)
H10: at (1.323, 2.070, 3.058); force (-3.8, -11.6, -12.3)
H11: at (2.088, 3.013, 1.516); force (-32.4, -18.6, 43.3)
H12: at (1.339, 1.494, 0.003); force (19.6, 39.6, -187.5)
H13: at (-0.942, -1.747, 0.031); force (31.0, 67.2, 14.3)
H14: at (-1.249, 1.360, -0.399); force (-35.0, -37.9, 9.5)
H15: at (-3.668, 0.753, 0.011); force (47.1, -59.8, 43.3)
H16: at (-3.018, -0.853, 0.334); force (-167.5, -604.4, -15.8)
H17: at (1.565, -2.436, -0.552); force (-28.8, 6.2, -7.3)
H18: at (1.921, -2.082, -2.106); force (-6.8, 28.9, -10.7)
H19: at (0.456, -2.764, -1.874); force (-57.2, -41.1, -16.4)

Bond to hydrogen, length, relaxed length, force on H away from its neighbour:
C1–H10 1.087 1.080 -11.0
C1–H11 1.179 1.080 -48.4
C2–H12 0.929 1.083 191.8
C4–H13 1.271 1.091 -73.2
C5–H14 1.161 1.082 -48.2
C6–H15 1.270 1.080 -85.1
C6–H16 0.782 1.083 626.6
C8–H17 1.129 1.089 -21.6
C8–H18 1.095 1.085 -0.5
C8–H19 1.016 1.090 68.6

C=C(C)[C@@H]1N[C@@H]1Cc1ccccc1

Energy above the relaxed shape: 12.4 kcal/mol

C1: at (2.944, -1.373, 0.761); force (47.1, 7.7, 2.1)
C2: at (2.101, -1.047, 1.707); force (-27.1, 3.3, 34.7)
C3: at (2.457, -0.287, 2.973); force (35.6, 17.0, -28.0)
C4: at (0.657, -1.448, 1.617); force (7.1, 11.4, 64.3)
N5: at (0.082, -1.863, 0.406); force (-14.5, -37.1, -41.5)
C6: at (-0.350, -0.599, 0.934); force (-23.2, 16.9, 11.8)
C7: at (0.025, 0.635, 0.177); force (-7.9, 3.5, -3.6)
C8: at (-0.911, 0.893, -0.957); force (-14.3, 4.5, -22.0)
C9: at (-1.844, 1.951, -0.915); force (-11.1, -56.5, -79.3)
C10: at (-2.776, 2.141, -1.979); force (32.2, -13.3, 6.2)
C11: at (-2.693, 1.270, -3.096); force (-43.4, 49.8, 18.9)
C12: at (-1.794, 0.246, -3.105); force (6.3, -8.8, -15.8)
C13: at (-0.887, 0.051, -2.101); force (-5.9, 25.4, 37.8)
H14: at (4.017, -1.113, 0.834); force (-18.2, -3.5, -3.0)
H15: at (2.602, -1.940, -0.054); force (-5.7, -12.2, -23.7)
H16: at (1.901, 0.654, 3.012); force (1.2, -2.6, 2.6)
H17: at (2.277, -0.839, 3.860); force (-13.1, -14.9, 18.0)
H18: at (3.562, -0.051, 3.022); force (-27.4, -3.2, -7.8)
H19: at (0.249, -1.897, 2.555); force (12.6, 5.6, -16.4)
H20: at (-0.631, -2.580, 0.560); force (9.9, 6.3, -4.3)
H21: at (-1.370, -0.570, 1.365); force (16.7, -0.1, -3.7)
H22: at (0.023, 1.481, 0.841); force (-2.7, 9.3, 10.1)
H23: at (1.025, 0.567, -0.197); force (16.2, -7.2, -4.6)
H24: at (-1.887, 2.568, -0.119); force (-0.2, 44.1, 59.5)
H25: at (-3.459, 2.993, -1.914); force (3.3, -11.4, -5.7)
H26: at (-3.406, 1.443, -3.914); force (11.3, -7.0, 6.9)
H27: at (-1.783, -0.392, -3.954); force (2.2, -12.1, -13.3)
H28: at (-0.189, -0.744, -2.142); force (13.0, -14.7, -0.3)

Bond to hydrogen, length, relaxed length, force on H away from its neighbour:
C1–H14 1.106 1.081 -18.7
C1–H15 1.050 1.080 26.8
C3–H16 1.094 1.093 -2.8
C3–H17 1.060 1.092 25.0
C3–H18 1.131 1.088 -27.8
C4–H19 1.117 1.085 -20.6
N5–H20 1.023 1.013 -12.0
C6–H21 1.108 1.084 -16.8
C7–H22 1.075 1.092 13.6
C7–H23 1.070 1.090 17.2
C9–H24 1.008 1.083 74.0
C10–H25 1.094 1.082 -11.3
C11–H26 1.099 1.081 -13.6
C12–H27 1.062 1.081 17.9
C13–H28 1.059 1.082 19.6

C=C[C@@H](O)/C=C/C=O

Energy above the relaxed shape: 18.7 kcal/mol

C1: at (-0.203, 2.674, -1.006); force (4.7, 4.6, 11.3)
C2: at (0.085, 1.736, -0.088); force (97.6, 66.7, 6.3)
C3: at (-0.584, 0.544, 0.261); force (-96.9, -5.7, 46.6)
O4: at (-1.812, 0.600, -0.460); force (43.3, 65.4, -32.7)
C5: at (0.068, -0.674, -0.044); force (52.2, -48.0, -74.3)
C6: at (0.520, -1.623, 0.752); force (1.9, -3.8, 78.2)
C7: at (1.261, -2.822, 0.357); force (-23.2, 12.8, -61.9)
O8: at (1.664, -3.674, 1.093); force (8.6, -6.3, 8.6)
H9: at (0.452, 3.543, -1.198); force (-7.4, -18.0, 8.5)
H10: at (-1.138, 2.677, -1.530); force (-5.0, -5.4, -5.8)
H11: at (1.065, 1.842, 0.490); force (-28.6, 0.4, -21.4)
H12: at (-0.823, 0.480, 1.355); force (5.5, 13.4, -11.3)
H13: at (-2.364, -0.056, -0.204); force (-57.0, -72.6, 29.0)
H14: at (0.285, -0.816, -1.127); force (-5.8, 2.6, 13.9)
H15: at (0.393, -1.551, 1.864); force (-0.1, 1.9, -23.0)
H16: at (1.300, -2.877, -0.800); force (10.1, -7.8, 27.9)

Bond to hydrogen, length, relaxed length, force on H away from its neighbour:
C1–H9 1.105 1.079 -20.0
C1–H10 1.072 1.079 7.2
C2–H11 1.143 1.083 -35.3
C3–H12 1.122 1.097 -13.0
O4–H13 0.895 0.959 96.7
C5–H14 1.114 1.086 -15.0
C6–H15 1.122 1.083 -22.7
C7–H16 1.159 1.104 -27.1